Calculated conformers of CC(C)(CC#Cc1nnco1)c1ccon1 (gas phase, atoms numbered as in the SMILES, hydrogens last, machine-learned potential, ±0.1 kcal/mol)

conformer: shape, energy above the lowest (kcal/mol)
1: C1-C2-C4-C5 -180°; C1-C2-C12-C13 162°, 0.00
2: C1-C2-C4-C5 61°; C1-C2-C12-C13 -62°, 0.25
3: C1-C2-C4-C5 64°; C1-C2-C12-C13 -175°, 1.36
4: C1-C2-C4-C5 -64°; C1-C2-C12-C13 147°, 1.48